Enthalpies of isomers of C13H16ClN3O3S (computed, gas phase, 298.15 K, ±1.3 kJ/mol):

| isomer | enthalpy above the lowest of these (kJ/mol) |
| --- | --- |
| C#CN([C@H]1CCCC[C@@H]1NO)S(=O)(=O)c1ccnc(Cl)c1 | 0 |
| C#CN([C@H]1CCCC[C@H]1NO)S(=O)(=O)c1ccnc(Cl)c1 | 12 |